Geometry, calculated (gas phase, Å, at the energy minimum)

O=C(Oc1nnon1)c1nnco1, C4HN5O4:

14
O=C(Oc1nnon1)c1nnco1 C4HN5O4
N -0.45 -2.38 2.00
C -0.73 -1.17 1.65
C 0.32 0.63 -1.25
N -0.57 0.39 -2.15
N -1.19 -1.13 3.70
O 1.24 0.39 0.92
C 0.40 0.12 0.13
O -0.74 -2.40 3.32
O 1.30 1.46 -1.66
N -1.19 -0.39 2.68
N -0.17 1.11 -3.27
C 0.92 1.71 -2.93
O -0.66 -0.72 0.38
H 1.52 2.37 -3.52

Rotational constants (GHz): 3.312, 0.393, 0.375

O=C(Oc1nnon1)n1cnnn1, C3HN7O3:

14
O=C(Oc1nnon1)n1cnnn1 C3HN7O3
C 0.35 -0.24 -0.07
N -0.43 -2.92 -2.21
N 0.20 2.52 2.93
C -0.14 1.69 1.03
O 0.45 3.47 1.93
O 1.42 -0.34 0.42
N -1.55 -2.11 -2.27
O -0.53 0.77 0.12
N -0.15 1.45 2.38
C 0.39 -2.31 -1.40
N -0.19 -1.17 -0.96
N 0.22 2.89 0.72
N -1.42 -1.08 -1.54
H 1.37 -2.64 -1.10

Rotational constants (GHz): 3.254, 0.407, 0.386

O=C(Oc1nnsc1NC(=O)n1cnc(F)c1)N1CCCSC1, C11H11FN6O3S2:

34
O=C(Oc1nnsc1NC(=O)n1cnc(F)c1)N1CCCSC1 C11H11FN6O3S2
N 1.82 3.71 -0.07
S -0.56 4.37 0.04
C -2.89 -0.57 0.50
C -2.49 1.91 0.18
C -0.24 2.70 0.12
N 1.06 4.75 -0.09
H -5.18 1.73 0.49
N -5.14 -0.39 0.72
O 1.85 1.40 -0.08
C 3.09 -0.85 -0.73
C -4.64 0.80 0.53
C 1.13 2.56 0.04
H 0.95 -3.24 -2.09
N -3.28 0.76 0.39
H -1.88 -0.93 0.40
C 1.97 -1.92 1.16
H 2.84 -2.58 1.24
C 1.61 0.39 0.80
O 0.79 0.46 1.69
N 2.39 -0.69 0.54
H 2.75 -1.61 -2.71
H 3.47 0.11 -1.06
C 2.18 -1.48 -1.79
H -0.80 0.88 0.79
N -1.15 1.67 0.26
C -4.07 -1.22 0.69
O -2.98 2.99 -0.06
H 2.44 -3.55 -1.20
H 3.94 -1.51 -0.54
C 1.63 -2.83 -1.34
F -4.23 -2.52 0.84
S 0.67 -2.74 0.19
H 1.35 -0.80 -2.00
H 1.57 -1.72 2.15

Rotational constants (GHz): 0.228, 0.212, 0.118

O=C(Oc1ocnc1C(F)F)c1cccc2c1CCCCCC2, C17H17F2NO3:

40
O=C(Oc1ocnc1C(F)F)c1cccc2c1CCCCCC2 C17H17F2NO3
C 3.60 -0.46 1.61
C -2.48 0.02 -2.38
O 2.69 -0.95 0.76
H -4.04 -1.06 -1.37
C -3.82 -0.02 -1.63
H 0.13 -3.77 -1.96
H -2.06 2.25 1.24
C -0.54 -0.13 -0.72
C 4.61 1.66 0.57
H -1.24 0.83 1.85
C -1.09 -2.02 -2.14
O 1.21 0.51 1.63
F 5.73 1.44 -0.17
C -0.86 1.25 -0.22
H -2.83 -0.65 0.71
N 5.20 0.58 2.76
H -3.65 0.50 1.73
H 4.69 2.64 1.02
C -3.94 0.84 -0.38
C -1.34 -0.71 -1.72
H -1.72 -2.45 -2.91
H -4.60 0.29 -2.34
C -1.79 1.22 1.00
C 1.44 -0.34 0.82
H 5.10 -0.84 4.34
H -1.33 1.81 -1.02
C 0.78 -2.19 -0.66
H -3.72 1.89 -0.63
H -2.21 1.06 -2.58
F 3.56 1.64 -0.28
C 4.44 0.59 1.59
O 3.80 -1.15 2.76
C 4.78 -0.46 3.39
H 0.05 1.78 0.06
H -2.63 -0.44 -3.36
C -3.07 0.41 0.81
C -0.04 -2.76 -1.62
C 0.54 -0.89 -0.21
H -4.99 0.82 -0.08
H 1.62 -2.75 -0.26

Rotational constants (GHz): 0.538, 0.135, 0.132